**Electron affinities of radicals, computed (gas phase, 298.15 K, ±3 kJ/mol)**

radical: anion | electron affinity (kJ/mol)
[CH2]C(=O)CNS(=O)(=O)c1cccc(C(N)=O)c1: [CH2-]C(=O)CNS(=O)(=O)c1cccc(C(N)=O)c1 | 271
CC(=O)[CH]NS(=O)(=O)c1cccc(C(N)=O)c1: CC(=O)[CH-]NS(=O)(=O)c1cccc(C(N)=O)c1 | 289
CC(=O)C[N]S(=O)(=O)c1cccc(C(N)=O)c1: CC(=O)C[N-]S(=O)(=O)c1cccc(C(N)=O)c1 | 361
CC(=O)CNS(=O)(=O)c1cccc(C([NH])=O)c1: CC(=O)CNS(=O)(=O)c1cccc(C([NH-])=O)c1 | 357